## Proton affinities (calculated, isolated molecules, 298.15 K, from a machine-learned potential, ±0.03 eV)

### CS(=O)(=O)c1ccc2ccc(S)nc2c1

ion formed,atom,proton affinity (eV)
CS(=O)(=O)c1ccc2ccc(S)[nH+]c2c1,N,9.499
CS(=O)(=[OH+])c1ccc2ccc(S)nc2c1,O,8.640
CS(=O)(=O)c1ccc2ccc([SH2+])nc2c1,S,7.963

### CS(=O)(=O)c1ccc2ccc([N+](=O)[O-])cc2n1

ion formed,atom,proton affinity (eV)
CS(=O)(=O)c1ccc2ccc([N+](=O)[O-])cc2[nH+]1,N,9.169
CS(=O)(=[OH+])c1ccc2ccc([N+](=O)[O-])cc2n1,O,8.555

### CS(=O)(=O)c1ccc2ccccc2n1

ion formed,atom,proton affinity (eV)
CS(=O)(=O)c1ccc2ccccc2[nH+]1,N,9.567
CS(=O)(=[OH+])c1ccc2ccccc2n1,O,8.871

### CSc1ccc2ccc(Br)cc2n1

ion formed,atom,proton affinity (eV)
CSc1ccc2ccc(Br)cc2[nH+]1,N,9.765
C[SH+]c1ccc2ccc(Br)cc2n1,S,8.582

### CSc1ccc2ccc(C(=O)O)cc2n1

ion formed,atom,proton affinity (eV)
CSc1ccc2ccc(C(=O)O)cc2[nH+]1,N,9.767
CSc1ccc2ccc(C(O)=[OH+])cc2n1,O,8.705
C[SH+]c1ccc2ccc(C(=O)O)cc2n1,S,8.558

### CSc1ccc2ccc(C(=O)O)nc2c1

ion formed,atom,proton affinity (eV)
CSc1ccc2ccc(C(=O)O)[nH+]c2c1,N,9.794
CSc1ccc2ccc(C(O)=[OH+])nc2c1,O,8.923
C[SH+]c1ccc2ccc(C(=O)O)nc2c1,S,8.424